Tautomers (computed, isolated molecules, 298.15 K, ±0.7 kcal/mol)

tautomer A: tautomer B; ΔH (A to B) (kcal/mol); ΔG (A to B) (kcal/mol)
CSc1cccc(C(=O)NC[N+](=O)[O-])c1: CSc1cccc(C(=O)NC=[N+]([O-])O)c1; 13.0; 12.8
CSc1cccc(C(=O)NC[N+](=O)[O-])c1: CSc1cccc(C(O)=NC[N+](=O)[O-])c1; 12.9; 13.5
CSc1cccc(C(=O)NC[N+](=O)[O-])c1: CSc1cccc(C(O)=NC=[N+]([O-])O)c1; 16.3; 16.9